Vibrations of CN(C)c1cccc(/C=C/CO)c1, C11H15NO (calculated, isolated molecules, harmonic)

Vibrational wavenumbers, cm⁻¹: 28, 51, 80, 90, 124, 132, 172, 200, 261, 279, 293, 303, 342, 388, 418, 446, 490, 510, 552, 612, 633, 698, 733, 782, 837, 864, 886, 906, 958, 981, 994, 1002, 1023, 1059, 1085, 1114, 1128, 1135, 1155, 1182, 1194, 1203, 1238, 1272, 1301, 1325, 1346, 1356, 1375, 1386, 1422, 1449, 1477, 1492, 1497, 1504, 1512, 1520, 1534, 1539, 1625, 1653, 1704, 2981, 2988, 3021, 3086, 3090, 3092, 3132, 3135, 3144, 3160, 3178, 3195, 3223, 3226, 3833
Zero-point energy: 630.0 kJ/mol
Entropy at 298.15 K (vibrations below 60 cm^-1 counted as 60): 484.5 J/(mol K)
Rotational constants (GHz): 1.380, 0.380, 0.307